Bond dissociation enthalpy by substituent, computed (isolated molecules, 298.15 K, ±0.4 kcal/mol):

substituent	molecule	product	bond dissociation enthalpy (kcal/mol)
4-cyanophenyl	C#CCCc1ccc(C#N)cc1	C#CC[CH]c1ccc(C#N)cc1 + [H]	88.4
4-methylphenyl	C#CCCc1ccc(C)cc1	C#CC[CH]c1ccc(C)cc1 + [H]	88.8
phenyl	C#CCCc1ccccc1	C#CC[CH]c1ccccc1 + [H]	89.0
formyl	C#CCCC=O	C#CC[CH]C=O + [H]	92.1
acetyl	C#CCCC(C)=O	C#CC[CH]C(C)=O + [H]	93.3
methylthio	C#CCCSC	C#CC[CH]SC + [H]	93.9
cyano	C#CCCC#N	C#CC[CH]C#N + [H]	94.2
hydroxy	C#CCCO ((2-hydroxyethyl)acetylene)	C#CC[CH]O + [H]	95.8
methoxy	C#CCCOC	C#CC[CH]OC + [H]	96.0
chloro	C#CCCCl	C#CC[CH]Cl + [H]	98.6
acetoxy	C#CCCOC(C)=O	C#CC[CH]OC(C)=O + [H]	99.2
methyl	C#CCCC	C#CC[CH]C + [H]	99.7
isopropyl	C#CCCC(C)C	C#CC[CH]C(C)C + [H]	100.4
fluoro	C#CCCF	C#CC[CH]F + [H]	100.6
fluoromethyl	C#CCCCF	C#CC[CH]CF + [H]	101.6
propargyl	C#CCCCC#C	C#CC[CH]CC#C + [H]	101.6
cyanomethyl	C#CCCCC#N	C#CC[CH]CC#N + [H]	101.8
H	C#CCC (ethylacetylene)	C#CC[CH2] + [H]	102.4

substituent	molecule	product	bond dissociation enthalpy (kcal/mol)
methoxy	CONC(Cl)C(=O)O	CO[N]C(Cl)C(=O)O + [H]	84.2
dimethylamino	CN(C)NC(Cl)C(=O)O	CN(C)[N]C(Cl)C(=O)O + [H]	86.7
4-methoxyphenyl	COc1ccc(NC(Cl)C(=O)O)cc1	COc1ccc([N]C(Cl)C(=O)O)cc1 + [H]	88.3
isopropenyl	C=C(C)NC(Cl)C(=O)O	C=C(C)[N]C(Cl)C(=O)O + [H]	93.7
H	NC(Cl)C(=O)O	[NH]C(Cl)C(=O)O + [H]	106.5
difluoromethyl	O=C(O)C(Cl)NC(F)F	O=C(O)C(Cl)[N]C(F)F + [H]	107.7